# Geometry and vibrations, calculated (isolated molecules, Å, at the energy minimum)

## C[Si](C)(C)/C=C\[C@@H]1C[C@H]1CC(=O)O, C10H18O2Si

Vibrational wavenumbers, cm⁻¹: 22, 27, 48, 58, 69, 113, 140, 156, 162, 169, 174, 202, 219, 224, 249, 280, 341, 375, 438, 487, 526, 548, 606, 636, 666, 678, 690, 700, 705, 719, 776, 783, 816, 853, 861, 863, 877, 888, 914, 957, 996, 1006, 1056, 1080, 1111, 1122, 1144, 1182, 1228, 1248, 1272, 1286, 1288, 1295, 1303, 1326, 1386, 1416, 1457, 1458, 1460, 1461, 1467, 1469, 1471, 1477, 1505, 1652, 1820, 3025, 3025, 3026, 3041, 3093, 3099, 3103, 3107, 3110, 3111, 3112, 3116, 3123, 3140, 3167, 3182, 3232, 3768
Zero-point energy: 7.069 eV
Entropy at 298.15 K (vibrations below 60 cm^-1 counted as 60): 550.2 J/(mol K)
Rotational constants (GHz): 0.950, 0.414, 0.344

31
C[Si](C)(C)/C=C\[C@@H]1C[C@H]1CC(=O)O
C -0.433 -2.307 -1.943
Si 0.934 -1.109 -1.499
C 2.439 -1.468 -2.545
C 1.381 -1.324 0.308
C 0.423 0.648 -1.876
C -0.451 1.408 -1.200
C -1.229 0.980 -0.026
C -2.506 1.706 0.331
C -1.290 1.885 1.181
C -1.237 1.254 2.541
C 0.176 0.996 2.992
O 1.160 1.539 2.567
O 0.222 0.073 3.976
H -0.138 -3.335 -1.724
H -0.673 -2.245 -3.005
H -1.346 -2.094 -1.386
H 2.220 -1.333 -3.606
H 3.262 -0.799 -2.288
H 2.785 -2.492 -2.404
H 2.005 -0.502 0.661
H 1.930 -2.257 0.447
H 0.498 -1.367 0.947
H 0.915 1.130 -2.718
H -0.616 2.440 -1.504
H -1.216 -0.079 0.192
H -2.802 2.524 -0.310
H -3.321 1.117 0.726
H -0.756 2.820 1.086
H -1.786 0.312 2.557
H -1.701 1.894 3.296
H 1.151 -0.013 4.223

## C[Si](C)(C)/C=C/[C@@H]1C[C@H]1CCO, C10H20OSi

Vibrational wavenumbers, cm⁻¹: 18, 31, 52, 75, 102, 136, 152, 161, 170, 177, 182, 188, 209, 233, 254, 299, 320, 324, 379, 427, 429, 539, 621, 675, 699, 700, 734, 739, 770, 781, 820, 852, 861, 862, 880, 884, 904, 939, 976, 1012, 1037, 1059, 1078, 1103, 1128, 1152, 1173, 1210, 1222, 1253, 1277, 1286, 1287, 1294, 1329, 1348, 1369, 1396, 1419, 1444, 1458, 1460, 1462, 1470, 1471, 1477, 1479, 1501, 1512, 1661, 3016, 3026, 3027, 3028, 3028, 3080, 3093, 3106, 3107, 3107, 3109, 3110, 3112, 3113, 3115, 3138, 3148, 3154, 3230, 3842
Zero-point energy: 7.568 eV
Entropy at 298.15 K (vibrations below 60 cm^-1 counted as 60): 542.6 J/(mol K)
Rotational constants (GHz): 1.316, 0.320, 0.288

32
C[Si](C)(C)/C=C/[C@@H]1C[C@H]1CCO
C 1.472 3.182 1.108
Si -0.239 2.430 1.056
C -0.635 1.644 2.704
C -1.481 3.777 0.687
C -0.309 1.134 -0.274
C -0.651 -0.145 -0.056
C -0.704 -1.205 -1.073
C -1.725 -2.313 -0.935
C -0.280 -2.608 -0.693
C 0.516 -3.422 -1.679
C 1.948 -2.930 -1.813
O 2.654 -2.960 -0.581
H 1.732 3.635 0.150
H 2.228 2.431 1.338
H 1.530 3.962 1.869
H 0.070 0.849 2.950
H -1.640 1.220 2.713
H -0.585 2.389 3.499
H -1.436 4.569 1.437
H -2.497 3.379 0.676
H -1.291 4.231 -0.287
H -0.062 1.406 -1.300
H -0.908 -0.465 0.953
H -0.465 -0.897 -2.084
H -2.391 -2.266 -0.086
H -2.167 -2.692 -1.845
H -0.001 -2.734 0.346
H 0.038 -3.370 -2.661
H 0.521 -4.470 -1.374
H 2.505 -3.575 -2.490
H 1.954 -1.919 -2.230
H 2.299 -2.265 -0.024

## C[Si](C)(C)/C=C\[C@@H]1C[C@@H]1CCO, C10H20OSi

Vibrational wavenumbers, cm⁻¹: 26, 46, 58, 98, 110, 141, 152, 156, 168, 173, 198, 201, 223, 234, 238, 304, 353, 373, 377, 495, 510, 558, 604, 678, 687, 701, 706, 722, 762, 777, 789, 839, 863, 865, 866, 880, 900, 916, 990, 1013, 1020, 1048, 1066, 1114, 1130, 1137, 1174, 1226, 1238, 1257, 1267, 1289, 1290, 1297, 1341, 1357, 1376, 1420, 1436, 1438, 1457, 1460, 1461, 1470, 1471, 1478, 1479, 1499, 1523, 1639, 2991, 3025, 3027, 3027, 3030, 3080, 3093, 3106, 3108, 3109, 3111, 3111, 3111, 3114, 3132, 3136, 3140, 3174, 3230, 3795
Zero-point energy: 7.579 eV
Entropy at 298.15 K (vibrations below 60 cm^-1 counted as 60): 533.1 J/(mol K)
Rotational constants (GHz): 1.205, 0.484, 0.410

32
C[Si](C)(C)/C=C\[C@@H]1C[C@@H]1CCO
C -0.333 2.370 2.921
Si 0.369 1.016 1.845
C -0.628 -0.548 2.093
C 2.154 0.714 2.315
C 0.239 1.603 0.072
C 0.497 0.899 -1.044
C 0.969 -0.497 -1.071
C 1.602 -1.055 -2.323
C 0.259 -1.559 -1.902
C -0.978 -1.280 -2.719
C -2.263 -1.340 -1.906
O -2.476 -0.196 -1.098
H 0.233 3.296 2.810
H -1.371 2.579 2.658
H -0.307 2.087 3.974
H -0.604 -0.850 3.142
H -0.244 -1.379 1.500
H -1.672 -0.396 1.813
H 2.746 1.620 2.179
H 2.233 0.415 3.362
H 2.610 -0.070 1.710
H -0.111 2.621 -0.085
H 0.340 1.363 -2.014
H 1.375 -0.862 -0.138
H 2.462 -1.697 -2.216
H 1.627 -0.393 -3.178
H 0.256 -2.537 -1.433
H -1.038 -2.029 -3.513
H -0.913 -0.306 -3.207
H -3.122 -1.392 -2.574
H -2.264 -2.249 -1.294
H -1.646 0.051 -0.681

## C[Si](C)(C)/C=C/[C@@H]1C[C@H]1Oc1ccccc1, C14H20OSi

Vibrational wavenumbers, cm⁻¹: 15, 30, 43, 64, 68, 101, 132, 152, 168, 172, 176, 186, 193, 225, 233, 242, 297, 327, 351, 393, 421, 484, 516, 540, 604, 622, 634, 676, 699, 701, 704, 737, 744, 766, 787, 797, 810, 827, 838, 861, 865, 889, 897, 905, 935, 979, 986, 997, 1014, 1015, 1046, 1061, 1090, 1099, 1101, 1115, 1170, 1190, 1193, 1232, 1250, 1281, 1287, 1287, 1294, 1328, 1345, 1354, 1360, 1429, 1458, 1460, 1462, 1470, 1471, 1479, 1491, 1496, 1532, 1637, 1648, 1653, 3026, 3027, 3028, 3085, 3107, 3108, 3110, 3112, 3113, 3114, 3130, 3137, 3146, 3183, 3184, 3190, 3204, 3210, 3214, 3246
Zero-point energy: 8.199 eV
Entropy at 298.15 K (vibrations below 60 cm^-1 counted as 60): 578.2 J/(mol K)
Rotational constants (GHz): 0.898, 0.199, 0.175

36
C[Si](C)(C)/C=C/[C@@H]1C[C@H]1Oc1ccccc1
C 2.994 -2.370 0.511
Si 1.330 -2.927 -0.128
C 1.343 -2.936 -1.998
C 0.955 -4.651 0.488
C 0.013 -1.760 0.473
C 0.264 -0.644 1.177
C -0.737 0.343 1.634
C -2.173 -0.064 1.919
C -1.870 0.729 0.711
O -2.321 2.047 0.715
C -1.611 2.927 -0.056
C -2.110 4.228 -0.103
C -1.459 5.187 -0.860
C -0.308 4.862 -1.575
C 0.181 3.565 -1.521
C -0.462 2.587 -0.763
H 3.019 -2.358 1.602
H 3.776 -3.050 0.169
H 3.248 -1.370 0.156
H 1.592 -1.949 -2.391
H 0.368 -3.217 -2.398
H 2.077 -3.647 -2.381
H 1.700 -5.364 0.131
H 0.950 -4.686 1.578
H -0.022 -4.989 0.139
H -1.028 -1.987 0.239
H 1.292 -0.401 1.427
H -0.365 1.157 2.239
H -2.425 -1.106 1.794
H -2.669 0.453 2.726
H -1.889 0.242 -0.258
H -3.005 4.461 0.457
H -1.852 6.194 -0.894
H 0.197 5.612 -2.167
H 1.073 3.300 -2.071
H -0.065 1.584 -0.726

## C[Si](C)(C)/C=C\[C@@H]1C[C@@H]1Oc1ccccc1, C14H20OSi

Vibrational wavenumbers, cm⁻¹: 22, 38, 44, 56, 89, 121, 138, 154, 163, 170, 180, 192, 210, 221, 233, 257, 283, 348, 390, 420, 438, 514, 533, 567, 603, 620, 637, 676, 690, 699, 703, 706, 751, 765, 771, 777, 790, 818, 835, 851, 863, 865, 881, 901, 904, 978, 997, 1007, 1015, 1024, 1046, 1047, 1064, 1101, 1120, 1131, 1169, 1180, 1188, 1223, 1262, 1283, 1286, 1288, 1295, 1328, 1340, 1356, 1400, 1422, 1457, 1460, 1460, 1469, 1470, 1478, 1488, 1492, 1530, 1638, 1647, 1652, 3023, 3026, 3026, 3105, 3108, 3108, 3110, 3110, 3111, 3113, 3139, 3140, 3151, 3176, 3182, 3189, 3203, 3211, 3224, 3247
Zero-point energy: 8.206 eV
Entropy at 298.15 K (vibrations below 60 cm^-1 counted as 60): 570.4 J/(mol K)
Rotational constants (GHz): 0.727, 0.286, 0.232

36
C[Si](C)(C)/C=C\[C@@H]1C[C@@H]1Oc1ccccc1
C -3.693 -0.530 0.950
Si -1.954 -0.577 1.641
C -1.980 -1.397 3.318
C -1.309 1.172 1.827
C -0.819 -1.581 0.550
C -0.461 -1.324 -0.719
C -0.940 -0.188 -1.525
C -1.032 -0.348 -3.035
C 0.023 0.516 -2.457
O 1.326 0.032 -2.576
C 2.219 0.444 -1.624
C 3.538 0.039 -1.822
C 4.514 0.401 -0.907
C 4.186 1.168 0.210
C 2.870 1.566 0.397
C 1.877 1.209 -0.514
H -3.726 -0.070 -0.038
H -4.098 -1.538 0.857
H -4.354 0.040 1.605
H -2.358 -2.419 3.249
H -0.978 -1.441 3.748
H -2.619 -0.851 4.013
H -1.913 1.733 2.542
H -0.278 1.165 2.186
H -1.328 1.716 0.881
H -0.366 -2.464 0.993
H 0.242 -1.979 -1.225
H -1.684 0.449 -1.067
H -1.855 0.117 -3.553
H -0.700 -1.297 -3.430
H -0.062 1.592 -2.550
H 3.774 -0.553 -2.695
H 5.535 0.084 -1.066
H 4.948 1.448 0.922
H 2.601 2.159 1.260
H 0.855 1.510 -0.344

## C[Si](C)(C)/C=C\[C@@H]1C[C@H]1Oc1ccccc1, C14H20OSi

Vibrational wavenumbers, cm⁻¹: 28, 30, 46, 64, 77, 103, 140, 154, 158, 167, 173, 200, 218, 224, 233, 246, 290, 338, 376, 420, 444, 500, 525, 546, 594, 617, 623, 676, 689, 700, 704, 705, 712, 766, 778, 779, 796, 838, 845, 863, 864, 878, 894, 906, 925, 979, 997, 1007, 1013, 1017, 1045, 1053, 1083, 1102, 1110, 1124, 1170, 1188, 1193, 1226, 1263, 1280, 1288, 1290, 1296, 1314, 1329, 1358, 1395, 1431, 1456, 1458, 1460, 1469, 1470, 1477, 1491, 1493, 1532, 1638, 1647, 1654, 3025, 3026, 3028, 3095, 3105, 3109, 3109, 3111, 3113, 3116, 3120, 3137, 3151, 3183, 3184, 3190, 3204, 3211, 3215, 3248
Zero-point energy: 8.203 eV
Entropy at 298.15 K (vibrations below 60 cm^-1 counted as 60): 573.2 J/(mol K)
Rotational constants (GHz): 0.690, 0.291, 0.234

36
C[Si](C)(C)/C=C\[C@@H]1C[C@H]1Oc1ccccc1
C -2.044 -0.468 0.363
Si -1.343 -2.187 0.147
C -1.350 -2.651 -1.665
C -2.394 -3.405 1.096
C 0.387 -2.309 0.850
C 1.489 -1.661 0.440
C 1.553 -0.669 -0.645
C 2.812 -0.551 -1.489
C 2.488 0.505 -0.504
O 2.092 1.729 -1.043
C 1.209 2.462 -0.297
C 0.678 2.038 0.917
C -0.222 2.865 1.589
C -0.589 4.095 1.064
C -0.048 4.506 -0.153
C 0.848 3.697 -0.833
H -1.451 0.291 -0.148
H -2.085 -0.193 1.418
H -3.061 -0.421 -0.034
H -0.750 -1.969 -2.267
H -2.368 -2.634 -2.058
H -0.952 -3.657 -1.807
H -3.425 -3.400 0.737
H -2.010 -4.421 0.991
H -2.410 -3.163 2.160
H 0.532 -2.999 1.678
H 2.440 -1.853 0.935
H 0.631 -0.437 -1.160
H 2.677 -0.298 -2.529
H 3.628 -1.221 -1.265
H 3.074 0.581 0.405
H 0.938 1.076 1.333
H -0.637 2.533 2.530
H -1.289 4.727 1.591
H -0.325 5.462 -0.574
H 1.278 4.000 -1.776